Bond dissociation enthalpy by substituent, computed (gas phase, 298.15 K, machine-learned potential, ±0.02 eV):

substituent: molecule; product; bond dissociation enthalpy (eV)
acetyl: CC(=O)c1ncccc1C1CC1; CC(=O)c1nc[c]cc1C1CC1 + [H]; 4.903
isopropyl: CC(C)c1ncccc1C1CC1; CC(C)c1nc[c]cc1C1CC1 + [H]; 4.905
formyl: O=Cc1ncccc1C1CC1; O=Cc1nc[c]cc1C1CC1 + [H]; 4.906
methyl: Cc1ncccc1C1CC1; Cc1nc[c]cc1C1CC1 + [H]; 4.906
ethynyl: C#Cc1ncccc1C1CC1; C#Cc1nc[c]cc1C1CC1 + [H]; 4.909
vinyl: C=Cc1ncccc1C1CC1; C=Cc1nc[c]cc1C1CC1 + [H]; 4.911
methylsulfonyl: CS(=O)(=O)c1ncccc1C1CC1; CS(=O)(=O)c1nc[c]cc1C1CC1 + [H]; 4.922
hydroxymethyl: OCc1ncccc1C1CC1; OCc1nc[c]cc1C1CC1 + [H]; 4.933
methylthio: CSc1ncccc1C1CC1; CSc1nc[c]cc1C1CC1 + [H]; 4.933
acetoxy: CC(=O)Oc1ncccc1C1CC1; CC(=O)Oc1nc[c]cc1C1CC1 + [H]; 4.941
fluoro: Fc1ncccc1C1CC1; Fc1nc[c]cc1C1CC1 + [H]; 4.942
methoxy: COc1ncccc1C1CC1; COc1nc[c]cc1C1CC1 + [H]; 4.955